**Conformers (calculated, gas phase, atoms numbered as in the SMILES, hydrogens last, ±0.1 kcal/mol)**

O=C(O)c1cc(-c2cccs2)n[nH]1:

conformer: shape | energy above the lowest (kcal/mol)
- 1: O1-C2-O3-H14 0°; O1-C2-C4-C5 -180°; C5-C6-C7-C8 0° | 0.00
- 2: O1-C2-O3-H14 0°; O1-C2-C4-C5 180°; C5-C6-C7-C8 -179° | 0.34
- 3: O1-C2-O3-H14 0°; O1-C2-C4-C5 0°; C5-C6-C7-C8 -1° | 0.90
- 4: O1-C2-O3-H14 -180°; O1-C2-C4-C5 -179°; C5-C6-C7-C8 179° | 4.96

19
O=C(O)c1cc(-c2cccs2)n[nH]1 conformer 1, 0.00 kcal/mol
O 2.466 -1.711 -3.325
C 1.361 -1.579 -2.856
O 0.249 -2.086 -3.410
C 1.090 -0.848 -1.620
C -0.056 -0.570 -0.905
C 0.394 0.184 0.198
C -0.390 0.745 1.285
C -1.746 0.660 1.472
C -2.180 1.326 2.647
C -1.145 1.903 3.326
S 0.357 1.642 2.548
N 1.722 0.353 0.157
N 2.115 -0.279 -0.947
H 0.531 -2.544 -4.212
H -1.058 -0.869 -1.152
H -2.403 0.137 0.793
H -3.208 1.373 2.972
H -1.185 2.465 4.243
H 3.084 -0.302 -1.213

19
O=C(O)c1cc(-c2cccs2)n[nH]1 conformer 2, 0.34 kcal/mol
O -0.026 -1.736 -4.133
C 0.642 -1.607 -3.136
O 1.884 -2.095 -3.001
C 0.185 -0.901 -1.941
C 0.752 -0.633 -0.713
C -0.237 0.097 -0.022
C -0.190 0.644 1.325
C -1.170 1.335 1.987
C -0.778 1.723 3.294
C 0.491 1.321 3.601
S 1.214 0.471 2.304
N -1.332 0.261 -0.778
N -1.049 -0.350 -1.926
H 2.094 -2.538 -3.833
H 1.729 -0.926 -0.376
H -2.129 1.548 1.540
H -1.406 2.276 3.975
H 1.039 1.480 4.513
H -1.715 -0.369 -2.679

19
O=C(O)c1cc(-c2cccs2)n[nH]1 conformer 3, 0.90 kcal/mol
O -0.336 2.489 -3.252
C -0.393 2.772 -2.086
O -0.589 4.031 -1.632
C -0.265 1.822 -0.981
C -0.057 0.460 -0.996
C -0.020 0.095 0.364
C 0.176 -1.228 0.933
C 0.353 -2.409 0.261
C 0.516 -3.517 1.133
C 0.458 -3.152 2.448
S 0.206 -1.470 2.636
N -0.194 1.161 1.156
N -0.340 2.189 0.320
H -0.664 4.594 -2.412
H 0.050 -0.159 -1.868
H 0.364 -2.479 -0.816
H 0.668 -4.532 0.800
H 0.550 -3.783 3.315
H -0.482 3.116 0.678

19
O=C(O)c1cc(-c2cccs2)n[nH]1 conformer 4, 4.96 kcal/mol
O 1.874 -2.919 2.947
C 1.027 -2.840 2.100
O 0.258 -3.896 1.782
C 0.773 -1.594 1.358
C -0.111 -1.210 0.368
C 0.198 0.144 0.122
C -0.421 1.058 -0.825
C -0.124 2.379 -1.034
C -0.933 2.969 -2.040
C -1.829 2.088 -2.575
S -1.693 0.539 -1.861
N 1.200 0.558 0.907
N 1.523 -0.508 1.637
H -0.359 -3.656 1.084
H -0.872 -1.801 -0.114
H 0.647 2.893 -0.481
H -0.856 3.998 -2.351
H -2.560 2.263 -3.346
H 2.259 -0.466 2.321

CS(=O)(=O)CNS(=O)(=O)c1ccccc1:

- 1: C1-S2-C5-N6 -62°; S2-C5-N6-S7 133°; C5-N6-S7-O8 -42°; N6-S7-C10-C11 -93° | 0.00
- 2: C1-S2-C5-N6 -68°; S2-C5-N6-S7 101°; C5-N6-S7-O8 -138°; N6-S7-C10-C11 -93° | 0.05
- 3: C1-S2-C5-N6 79°; S2-C5-N6-S7 -121°; C5-N6-S7-O8 -170°; N6-S7-C10-C11 77° | 0.62
- 4: C1-S2-C5-N6 -156°; S2-C5-N6-S7 -101°; C5-N6-S7-O8 -173°; N6-S7-C10-C11 -108° | 2.37
- 5: C1-S2-C5-N6 53°; S2-C5-N6-S7 105°; C5-N6-S7-O8 10°; N6-S7-C10-C11 -85° | 2.56

CC(=O)N[C@H]1[C@H](CCc2cccc3nccnc23)[C@]2(Br)NCC[C@H]12:

- 1: C1-C2-N4-C5 -176°; C2-N4-C5-C6 74°; C5-C6-C7-C8 -173°; C6-C7-C8-C9 167°; C7-C8-C9-C10 101°; hydrogen bond N21-H···N17 2.17 Å | 0.00
- 2: C1-C2-N4-C5 -177°; C2-N4-C5-C6 -54°; C5-C6-C7-C8 88°; C6-C7-C8-C9 -53°; C7-C8-C9-C10 114° | 0.58
- 3: C1-C2-N4-C5 -180°; C2-N4-C5-C6 179°; C5-C6-C7-C8 -174°; C6-C7-C8-C9 -180°; C7-C8-C9-C10 -101° | 0.96
- 4: C1-C2-N4-C5 176°; C2-N4-C5-C6 180°; C5-C6-C7-C8 67°; C6-C7-C8-C9 -169°; C7-C8-C9-C10 -103° | 2.82
- 5: C1-C2-N4-C5 178°; C2-N4-C5-C6 176°; C5-C6-C7-C8 -175°; C6-C7-C8-C9 178°; C7-C8-C9-C10 -102° | 3.25